Conformers, computed (isolated molecules, atoms numbered as in the SMILES, hydrogens last, ±0.4 kJ/mol)

**CC(=O)Cc1ncn[nH]1**

conformer: shape | ΔE (kJ/mol)
- 1: C1-C2-C4-C5 166°; C2-C4-C5-N6 -165°; hydrogen bond N9-H···O3 2.11 Å | 0.00
- 2: C1-C2-C4-C5 -180°; C2-C4-C5-N6 180°; hydrogen bond N9-H···O3 2.09 Å | 0.21

**CC(=O)Cc1nn[nH]n1**

- 1: C1-C2-C4-C5 -31°; C2-C4-C5-N6 88° | 0.00
- 2: C1-C2-C4-C5 -171°; C2-C4-C5-N6 90° | 0.20
- 3: C1-C2-C4-C5 28°; C2-C4-C5-N6 75° | 0.51
- 4: C1-C2-C4-C5 -75°; C2-C4-C5-N6 76° | 0.74